Computed heats of reaction (gas phase, 298.15 K, ±0.8 kcal/mol)

reaction	type	reaction enthalpy (kcal/mol)
FC(F)(F)c1nc(Cc2ccccc2)cs1 + methane, C = toluene, Cc1ccccc1 + Cc1csc(C(F)(F)F)n1	exchange of groups with methane	3.7
FC(F)(F)c1nc(Cc2ccccc2)cs1 + methane, C = Cc1nc(Cc2ccccc2)cs1 + fluoroform, FC(F)F	exchange of groups with methane	-0.5
FC(F)(F)c1nc(Cc2ccccc2)cs1 + nitric acid, O[N+](=O)[O-] = O=[N+]([O-])c1ccccc1Cc1csc(C(F)(F)F)n1 + water, O	nitration of the aromatic ring with nitric acid	-28.3
FC(F)(F)c1nc(Cc2ccccc2)cs1 + nitric acid, O[N+](=O)[O-] = O=[N+]([O-])c1cccc(Cc2csc(C(F)(F)F)n2)c1 + water, O	nitration of the aromatic ring with nitric acid	-29.9
C#Cc1c[nH]c2cc(F)ccc12 + methane, C = acetylene, C#C + Cc1c[nH]c2cc(F)ccc12	exchange of groups with methane	9.0
C#Cc1c[nH]c2cc(F)ccc12 + nitric acid, O[N+](=O)[O-] = C#Cc1c[nH]c2cc(F)cc([N+](=O)[O-])c12 + water, O	nitration of the aromatic ring with nitric acid	-24.5
C#Cc1c[nH]c2cc(F)ccc12 + nitric acid, O[N+](=O)[O-] = C#Cc1c[nH]c2c([N+](=O)[O-])c(F)ccc12 + water, O	nitration of the aromatic ring with nitric acid	-26.4
C#Cc1c[nH]c2cc(F)ccc12 + chlorine, ClCl = C#Cc1c[nH]c2c(Cl)c(F)ccc12 + hydrogen chloride, Cl	chlorination of the aromatic ring	-27.5
O=C(CC(=O)c1ccccc1)B(O)O + hydrogen cyanide, C#N = N#CC(O)(CC(=O)c1ccccc1)B(O)O	addition of hydrogen cyanide to the carbonyl group	-14.8
O=C(CC(=O)c1ccccc1)B(O)O + chlorine, ClCl = O=C(CC(=O)c1ccc(Cl)cc1)B(O)O + hydrogen chloride, Cl	chlorination of the aromatic ring	-29.0
O=C(CC(=O)c1ccccc1)B(O)O + methylamine, CN = CN=C(CC(=O)c1ccccc1)B(O)O + water, O	imine formation with methylamine	-6.0
O=C(CC(=O)c1ccccc1)B(O)O + methanol, CO = COC(O)(CC(=O)B(O)O)c1ccccc1	addition of methanol to the carbonyl group	-7.2
OB(O)c1ccc(-c2ccco2)[nH]1 + chlorine, ClCl = OB(O)c1[nH]c(-c2ccco2)cc1Cl + hydrogen chloride, Cl	chlorination of the aromatic ring	-29.0
OB(O)c1ccc(-c2ccco2)[nH]1 + chlorine, ClCl = OB(O)c1ccc(-c2cc(Cl)co2)[nH]1 + hydrogen chloride, Cl	chlorination of the aromatic ring	-26.0
OB(O)c1ccc(-c2ccco2)[nH]1 + nitric acid, O[N+](=O)[O-] = O=[N+]([O-])c1ccoc1-c1ccc(B(O)O)[nH]1 + water, O	nitration of the aromatic ring with nitric acid	-29.4
OB(O)c1ccc(-c2ccco2)[nH]1 + nitric acid, O[N+](=O)[O-] = O=[N+]([O-])c1ccc(-c2ccc(B(O)O)[nH]2)o1 + water, O	nitration of the aromatic ring with nitric acid	-26.2
CCN1CCOC(S(C)(=O)=O)C1 + chlorine, ClCl = CCN1CCOC(S(=O)(=O)CCl)C1 + hydrogen chloride, Cl	chlorination of a saturated carbon	-22.0
CCN1CCOC(S(C)(=O)=O)C1 + chlorine, ClCl = CCN1CCOC(S(C)(=O)=O)C1Cl + hydrogen chloride, Cl	chlorination of a saturated carbon	-30.2
CCN1CCOC(S(C)(=O)=O)C1 + methane, C = ethane, CC + CN1CCOC(S(C)(=O)=O)C1	exchange of groups with methane	3.7
CC(C)(C)C1CN(C(=O)O)CCO1 + chlorine, ClCl = CC(C)(C)C1CN(C(=O)O)C(Cl)CO1 + hydrogen chloride, Cl	chlorination of a saturated carbon	-31.5
CC(C)(C)C1CN(C(=O)O)CCO1 + methylamine, CN = CNC(=O)N1CCOC(C(C)(C)C)C1 + water, O	condensation of the acid with methylamine	-2.6
CC(C)(C)C1CN(C(=O)O)CCO1 + methane, C = ethane, CC + CC(C)C1CN(C(=O)O)CCO1	exchange of groups with methane	4.4
CC(C)(C)C1CN(C(=O)O)CCO1 + methane, C = isobutane, CC(C)C + CC1CN(C(=O)O)CCO1	exchange of groups with methane	3.5
CC#CC=C(C)S(C)=O + hydrogen, [H][H] = CC=CC=C(C)S(C)=O	hydrogenation of the C#C bond to C=C	-38.7
CC#CC=C(C)S(C)=O + water, O = CC#CCC(C)(O)S(C)=O	addition of water to the C=C bond	-12.6
CC#CC=C(C)S(C)=O + hydrogen bromide, Br = CC#CCC(C)(Br)S(C)=O	addition of hydrogen bromide to the C=C bond	-12.7
CC#CC=C(C)S(C)=O + methane, C = C#CC=C(C)S(C)=O + ethane, CC	exchange of groups with methane	7.5